## Computed conformers (isolated molecules, atoms numbered as in the SMILES, hydrogens last, machine-learned potential, ±0.4 kJ/mol)

### FC(F)(F)Oc1cnc2cnnnc2n1

conformer	shape	ΔE (kJ/mol)
1	F1-C2-O5-C6 -62°; C2-O5-C6-C7 180°	0.00
2	F1-C2-O5-C6 -60°; C2-O5-C6-C7 0°	12.66

### C1CN[C@H]2N[C@H]3CSN[C@H]3[C@H]2C1

conformer	shape	ΔE (kJ/mol)
1	hydrogen bond N9-H···N3 2.28 Å	0.00
2	N5 on C4 equatorial; C10 on C11 axial	0.83
3	N5 on C4 equatorial; C10 on C11 axial	13.91
4	N5 on C4 axial; C10 on C11 equatorial	14.76

### C1CN[C@H]2N[C@H]3CSN[C@@H]3[C@H]2C1

conformer	shape	ΔE (kJ/mol)
1	N5 on C4 equatorial; C10 on C11 axial	0.00
2	differs in other angles	13.31
3	N5 on C4 equatorial; C10 on C11 axial	18.92
4	differs in other angles	21.17
5	differs in other angles	30.09

### C1CN[C@H]2N[C@H]3CSN[C@@H]3[C@@H]2C1

conformer	shape	ΔE (kJ/mol)
1	N5 on C4 equatorial; C10 on C11 equatorial	0.00
2	N5 on C4 equatorial; C10 on C11 equatorial	9.64
3	differs in other angles	13.58
4	differs in other angles	25.10